**Reaction thermochemistry, computed (isolated molecules, 298.15 K, ±0.7 kcal/mol)**

reaction: type; ΔH (kcal/mol)
CC(O)(Cl)CP(C)(C)=O + Cl → CC(O)CP(C)(C)=O + ClCl: reverse of the chlorination of a saturated carbon; 36.1
CC(O)CP(C)(=O)CCl + Cl → CC(O)CP(C)(C)=O + ClCl: reverse of the chlorination of a saturated carbon; 24.7
Fc1c(Cl)noc1S + Cl → Fc1cnoc1S + ClCl: reverse of the chlorination of the aromatic ring; 24.9
O=[N+]([O-])c1noc(S)c1F + O → Fc1cnoc1S + O[N+](=O)[O-]: reverse of the nitration of the aromatic ring with nitric acid; 17.5
CCC=C(N)OC + O → CCCC(N)(O)OC: reverse of the loss of water; -16.6
CCC + COC(C)(N)O → CCCC(N)(O)OC + C: reverse of the exchange of groups with methane; -2.7
C=Cc1cccc2ccc(F)cc12 → C#Cc1cccc2ccc(F)cc12 + [H][H]: reverse of the hydrogenation of the C#C bond to C=C; 39.0
C#Cc1c([N+](=O)[O-])ccc2ccc(F)cc12 + O → C#Cc1cccc2ccc(F)cc12 + O[N+](=O)[O-]: reverse of the nitration of the aromatic ring with nitric acid; 25.0
CC(=O)Nc1cc2cccc(C3(Cl)CC3)c2[nH]1 + Cl → CC(=O)Nc1cc2cccc(C3CC3)c2[nH]1 + ClCl: reverse of the chlorination of a saturated carbon; 29.5
CC(=O)Nc1cc2cc([N+](=O)[O-])cc(C3CC3)c2[nH]1 + O → CC(=O)Nc1cc2cccc(C3CC3)c2[nH]1 + O[N+](=O)[O-]: reverse of the nitration of the aromatic ring with nitric acid; 33.3
O=C(O)CC(Cl)CCC(F)(F)F → O=C(O)CC=CCC(F)(F)F + Cl: reverse of the addition of hydrogen chloride to the C=C bond; 16.0
O=C(O)CCC(Cl)CC(F)(F)F → O=C(O)CC=CCC(F)(F)F + Cl: reverse of the addition of hydrogen chloride to the C=C bond; 14.4
O=Cc1c(S)csc1[N+](=O)[O-] + O → O=Cc1cscc1S + O[N+](=O)[O-]: reverse of the nitration of the aromatic ring with nitric acid; 20.8
N#CC(O)c1cscc1S → O=Cc1cscc1S + C#N: reverse of the addition of hydrogen cyanide to the carbonyl group; 10.0
N#CC(O)C(=O)OCOCCl + Cl → COCOC(=O)C(O)C#N + ClCl: reverse of the chlorination of a saturated carbon; 30.1
COCO + N#CC(O)C(=O)O → COCOC(=O)C(O)C#N + O: reverse of the hydrolysis of the C(=O)-O bond; -2.2